## Geometry, calculated (isolated molecules, Å, at the energy minimum)

### O=CC/C=C/CC1CC1, C8H12O

21
C8H12O
H -0.5167 2.5880 -1.7149
H 1.2744 -3.6218 1.2961
H 2.7614 -1.2424 -0.0235
H 1.9763 -2.6263 -0.9081
H 0.8296 0.8639 -0.7570
C 1.5594 -2.5815 1.2787
H 2.0661 -2.2334 2.1669
C 1.9773 -1.9860 -0.0398
H -2.2921 0.9711 -2.3698
H -1.6842 1.4163 0.8856
H -0.2210 -2.0241 0.1033
C -2.5204 1.8945 -1.8061
C 0.6598 -1.6093 0.5755
O -3.6335 2.3582 -1.8100
C 0.4845 -0.2185 1.1343
C 0.1291 0.7708 0.0684
H 1.4234 0.0788 1.6118
H -0.2842 -0.2143 1.9099
C -1.3586 2.4653 -1.0302
H -1.6519 3.4378 -0.6376
C -0.9787 1.5129 0.0665

Rotational constants (GHz): 4.835, 0.532, 0.518

### O=CC/C=C/CC=O, C6H8O2

16
C6H8O2
H 0.4730 0.5883 1.3296
H -3.0812 2.0938 1.4412
O -1.1957 2.7794 1.4102
H 3.0801 -2.0945 -1.4425
C 1.6754 -0.4901 -0.8501
C -0.2266 0.2710 0.5649
O 1.1930 -2.7755 -1.4240
H 2.0217 0.1577 -1.6640
C -1.6748 0.4891 0.8532
H 2.2960 -0.2363 0.0127
C 0.2271 -0.2705 -0.5631
C 2.0068 -1.8993 -1.2673
H -2.2966 0.2297 -0.0072
H -2.0182 -0.1549 1.6714
C -2.0080 1.9002 1.2630
H -0.4720 -0.5880 -1.3280

Rotational constants (GHz): 7.017, 0.745, 0.691